Deprotonation enthalpies, calculated (gas phase, 298.15 K, ±0.02 eV)

**COC(=O)C(O)Br**

ion formed: atom; deprotonation enthalpy (eV)
COC(=O)[C-](O)Br: C; 15.936

**OCCc1ocnc1Cl**

[O-]CCc1ocnc1Cl: O; 15.898

**CCC(O)CC**

CCC([O-])CC: O; 16.184

**CC(C)N1CCNCC1**

CC(C)N1CC[N-]CC1: N; 16.889